**Geometry and vibrations (calculated, gas phase, Å, at the energy minimum)**

CC(C)(C)[C@@H]1C[C@H]([N+](=O)[O-])CCC1=O, C10H17NO3:

31
CC(C)(C)[C@@H]1C[C@H]([N+](=O)[O-])CCC1=O
O -0.55 -2.20 3.74
C -1.44 1.36 -1.52
H -1.13 0.51 1.17
O 1.42 1.98 -0.55
H 2.75 -0.34 0.94
H -0.87 -2.01 -1.95
C 0.40 0.27 -2.83
H 1.03 -0.61 -2.93
N -0.58 -1.07 3.26
H -1.99 1.50 -2.45
H -1.32 -1.17 0.70
H -0.84 2.26 -1.34
C 1.30 0.91 0.01
H 1.92 -0.06 3.26
C 0.26 -0.14 -0.36
H -2.17 1.26 -0.72
C 1.30 0.26 2.42
H -0.18 0.37 -3.75
H -2.24 -1.20 -1.18
H 0.77 1.17 2.72
H 0.77 -1.76 1.87
H 2.86 1.37 1.38
C -1.45 -1.09 -1.92
C -0.56 0.12 -1.64
C -0.59 -0.39 0.90
H 1.03 1.15 -2.73
O -1.27 -0.15 3.67
H -1.93 -0.97 -2.89
H 0.84 -1.06 -0.54
C 2.17 0.55 1.19
C 0.29 -0.81 2.07

Harmonic vibrations (cm^-1): 20, 45, 84, 105, 133, 175, 206, 231, 250, 257, 274, 291, 300, 327, 354, 371, 402, 431, 455, 494, 553, 598, 691, 731, 754, 772, 802, 857, 902, 924, 949, 953, 954, 964, 1005, 1017, 1036, 1058, 1079, 1092, 1121, 1143, 1173, 1231, 1240, 1261, 1283, 1286, 1309, 1323, 1338, 1352, 1377, 1388, 1391, 1401, 1404, 1414, 1431, 1482, 1487, 1494, 1500, 1503, 1513, 1516, 1522, 1533, 1611, 1775, 2983, 3026, 3029, 3038, 3038, 3058, 3064, 3095, 3098, 3101, 3103, 3112, 3116, 3127, 3129, 3143, 3147
Zero-point energy: 167.4 kcal/mol
Entropy at 298.15 K (vibrations below 60 cm^-1 counted as 60): 492.8 J/(mol K)
Rotational constants (GHz): 1.119, 0.450, 0.375

CC(C)(C)[C@@H]1C[C@@H](c2ccccc2)CCC1=O, C16H22O:

39
CC(C)(C)[C@@H]1C[C@@H](c2ccccc2)CCC1=O
H 0.15 3.09 1.64
C -2.90 2.56 -1.00
H 0.28 1.07 -2.57
H -0.41 -2.14 -1.55
H -1.75 2.79 0.78
H -0.58 -0.56 0.21
H -0.09 1.25 3.37
H 1.62 2.18 1.90
C 0.72 1.76 0.01
H 2.31 0.35 0.35
H 2.96 -1.89 0.04
C 0.81 -2.18 0.25
C -1.74 2.44 -0.24
H -3.79 2.99 -0.55
H -1.20 1.03 2.01
C -2.92 2.14 -2.32
H 1.43 2.45 -0.43
C -0.61 1.48 -2.11
H 0.75 -3.47 -1.48
O 0.87 -1.01 2.95
C -0.58 1.89 -0.77
H 1.31 -1.85 -1.86
H 2.45 -2.36 1.67
C 0.61 2.11 1.50
H 0.01 -3.06 2.08
H -1.76 1.27 -3.91
H -3.82 2.23 -2.91
H -1.17 -2.89 0.77
C 0.42 -0.33 2.05
H 2.47 -3.54 0.36
C 0.61 -2.41 -1.25
H 1.46 0.09 -1.16
C 1.32 0.35 -0.11
C 2.26 -2.50 0.61
C -0.13 -3.12 1.00
C -1.76 1.60 -2.88
C 0.44 -0.72 0.58
H 0.06 -4.15 0.69
C -0.15 1.04 2.31

Harmonic vibrations (cm^-1): 26, 45, 56, 96, 129, 182, 192, 210, 238, 254, 260, 265, 298, 320, 351, 359, 395, 402, 413, 426, 452, 488, 506, 520, 598, 627, 648, 710, 722, 744, 755, 792, 821, 859, 871, 892, 928, 932, 948, 953, 962, 964, 990, 1006, 1011, 1018, 1032, 1052, 1056, 1070, 1086, 1103, 1116, 1138, 1162, 1174, 1189, 1210, 1218, 1227, 1254, 1272, 1286, 1303, 1327, 1328, 1344, 1354, 1360, 1376, 1387, 1396, 1399, 1406, 1429, 1478, 1482, 1486, 1491, 1498, 1503, 1511, 1513, 1519, 1532, 1536, 1629, 1652, 1768, 2993, 3017, 3023, 3026, 3032, 3040, 3044, 3048, 3087, 3090, 3096, 3099, 3105, 3118, 3121, 3137, 3144, 3175, 3182, 3192, 3201, 3209
Zero-point energy: 216.5 kcal/mol
Entropy at 298.15 K (vibrations below 60 cm^-1 counted as 60): 524.0 J/(mol K)
Rotational constants (GHz): 0.754, 0.340, 0.283